Computed enthalpies of isomers of C11H11NO (gas phase, 298.15 K, ±1 kJ/mol)

isomer: relative enthalpy (kJ/mol)
N#CC/C=C/OCc1ccccc1: 0
N#CC/C=C\OCc1ccccc1: 0